Geometry (calculated, isolated molecules, Å, at the energy minimum)

15
C4H8ClNO
N 0.475 1.811 0.119
O 0.600 -1.632 -0.325
H 1.967 -0.858 0.970
H -1.286 -2.073 -0.865
H -1.848 0.483 -0.021
H -1.472 -0.766 1.182
C 1.300 -0.493 0.195
H 1.886 -0.030 -0.599
H 0.305 0.610 1.782
H -0.180 2.487 0.489
Cl -0.582 -0.398 -2.360
C -1.085 -0.206 0.330
C 0.237 0.499 0.702
H 0.332 1.774 -0.883
C -0.648 -1.211 -0.714

Structure: N[C@@H]1CO[C@H](Cl)C1

25
C7H15NO2
H 0.267 -2.422 0.362
H -0.668 -0.091 2.191
C -1.428 -0.541 1.551
C -0.457 1.780 -1.195
O -1.475 -0.702 -0.850
H 1.898 1.928 0.277
H 2.783 2.482 -1.156
C 1.369 0.367 -1.870
H -2.389 -0.130 1.869
H 0.693 -2.260 2.068
H -1.747 -2.333 2.666
C -0.053 -2.654 1.377
H -1.087 1.271 -1.916
N 0.899 1.714 -1.591
C -1.424 -2.058 1.661
C 1.798 2.422 -0.697
H 1.430 3.434 -0.536
H 1.470 -0.240 -0.961
C -1.211 -0.062 0.138
H 0.673 -0.134 -2.538
H 2.344 0.426 -2.350
H -0.752 2.817 -1.069
H -2.156 -2.464 0.964
H -0.066 -3.738 1.482
O -0.710 1.185 0.121

Structure: CCCC(=O)OCN(C)C

18
C5H6ClN3O3
H -1.790 -0.204 1.318
C -2.182 1.580 0.226
O -0.980 -0.614 -1.190
C 1.731 -0.846 -1.042
C -0.365 1.202 1.875
C -1.204 0.589 0.847
C -0.400 -0.101 -0.261
N 0.349 1.652 2.666
N 1.765 -2.327 -0.680
O 1.195 -2.694 0.329
H -2.764 1.066 -0.530
Cl -1.317 2.912 -0.569
O 2.389 -3.027 -1.456
H 1.307 -0.818 -2.040
H 2.768 -0.532 -1.050
H 1.371 0.242 0.715
N 0.956 -0.091 -0.139
H -2.828 2.012 0.983

Structure: N#C[C@@H](CCl)C(=O)NC[N+](=O)[O-]

13
C4H8O
C -1.170 -0.135 -0.512
H -1.659 0.764 -0.882
C 0.709 0.531 0.238
H 0.637 -1.269 -0.972
H -0.449 -0.880 1.409
C 0.284 -0.238 -1.027
O 1.946 0.265 0.846
H 0.693 1.604 0.055
H -1.100 0.765 1.586
H 1.995 -0.678 1.020
C -0.600 0.078 0.909
H -1.823 -0.987 -0.672
H 0.536 0.179 -1.998

Structure: OC1CCC1